Reaction enthalpies from bond strengths (calculated, gas phase, 298.15 K, bond dissociation enthalpies in kcal/mol, machine-learned potential, ±0.5 kcal/mol):

O=C(O)CCCCCCl + hydrogen, [H][H] -> CCCC(=O)O + chloroethane, CCCl; broken C-C in O=C(O)CCCCCCl 89.1, H-H in hydrogen, [H][H] 104.1; formed C-H in CCCC(=O)O 101.6, C-H in chloroethane, CCCl 101.5; ΔH 193.2 - 203.1 = -9.9 kcal/mol

O=Cc1cc(Br)on1 + methane, C -> bromomethane, CBr + O=Cc1ccon1; broken Br-C in O=Cc1cc(Br)on1 84.7, C-H in methane, C 104.7; formed Br-C in bromomethane, CBr 70.2, C-H in O=Cc1ccon1 119.6; ΔH 189.4 - 189.8 = -0.4 kcal/mol

CCNC(=O)NCCN + chloromethane, CCl -> ethylamine, CCN + CCNC(=O)NCCl; broken C-C in CCNC(=O)NCCN 77.3, C-Cl in chloromethane, CCl 83.6; formed C-C in ethylamine, CCN 82.5, C-Cl in CCNC(=O)NCCl 79.2; ΔH 160.9 - 161.7 = -0.8 kcal/mol

CC(=O)c1ccc(C2CC2)o1 + ammonia, N -> Nc1ccc(C2CC2)o1 + acetaldehyde, CC=O; broken C-C in CC(=O)c1ccc(C2CC2)o1 106.8, N-H in ammonia, N 107.2; formed C-N in Nc1ccc(C2CC2)o1 110.3, C-H in acetaldehyde, CC=O 89.1; ΔH 214.0 - 199.4 = 14.6 kcal/mol

COC(=O)c1cccc(C=CCF)c1 + hydrogen, [H][H] -> methanol, CO + O=Cc1cccc(C=CCF)c1; broken O-C in COC(=O)c1cccc(C=CCF)c1 100.7, H-H in hydrogen, [H][H] 104.1; formed O-H in methanol, CO 104.7, C-H in O=Cc1cccc(C=CCF)c1 91.1; ΔH 204.8 - 195.8 = 9.0 kcal/mol